Computed deprotonation enthalpies (isolated molecules, 298.15 K, from a machine-learned potential, ±0.5 kcal/mol):

**CS(=O)(=O)c1ncc(C#N)cn1**

ion formed: atom | deprotonation enthalpy (kcal/mol)
[CH2-]S(=O)(=O)c1ncc(C#N)cn1: C | 351.1

**CS(=O)(=O)c1ncc(C(F)(F)F)cn1**

[CH2-]S(=O)(=O)c1ncc(C(F)(F)F)cn1: C | 354.7

**CS(=O)(=O)c1ncc(C2CC2)cn1**

[CH2-]S(=O)(=O)c1ncc(C2CC2)cn1: C | 363.6

**CS(=O)(=O)c1ncc(CN)cn1**

[CH2-]S(=O)(=O)c1ncc(CN)cn1: C | 364.8
CS(=O)(=O)c1ncc(C[NH-])cn1: N | 371.4

**CS(=O)(=O)c1ncc(Cl)cn1**

[CH2-]S(=O)(=O)c1ncc(Cl)cn1: C | 358.4

**CS(=O)(=O)c1ncc(F)cn1**

[CH2-]S(=O)(=O)c1ncc(F)cn1: C | 359.9